# Geometry (computed, isolated molecules, Å, at the energy minimum)

## CN(C)CC(=C=O)c1ccc(C#N)cc1, C12H12N2O

Rotational constants (GHz): 1.052, 0.327, 0.264

27
C12H12N2O
C 0.34 2.11 2.67
N -0.25 -1.09 -1.81
C 1.63 2.23 2.17
H 0.62 -1.65 -3.62
H 0.02 2.74 3.49
C 2.05 1.41 1.11
O -3.40 -0.77 1.24
C -1.03 -0.66 0.50
H -1.80 0.31 -1.81
H -1.52 1.08 2.55
H -1.10 -0.03 -3.39
N 3.26 3.98 3.17
C -0.59 -1.68 -0.52
H -0.39 -2.92 -2.88
H 1.48 -0.12 -0.27
C -2.29 -0.71 0.90
H 3.05 1.52 0.72
H 0.30 -2.19 -0.14
C -0.12 0.34 1.07
C 2.53 3.20 2.72
C -1.40 -0.48 -2.44
H 1.21 -2.54 -2.20
C 0.32 -2.10 -2.67
C -0.53 1.17 2.13
H -2.20 -1.21 -2.64
H -1.38 -2.44 -0.63
C 1.17 0.48 0.57

## CS(=O)(=O)c1cc(O)ccn1, C6H7NO3S

Rotational constants (GHz): 2.032, 0.666, 0.562

18
C6H7NO3S
S 0.42 -1.74 -0.93
N -0.75 -0.35 1.00
O -0.74 -2.48 -1.34
O 1.41 -1.38 -1.90
H 0.45 -2.71 1.19
H 1.48 -3.56 -0.01
C -1.21 0.78 1.54
C -0.43 2.12 -0.27
C 1.18 -2.60 0.40
H -1.70 0.68 2.50
C 0.07 0.97 -0.85
H -1.48 2.91 1.43
H 0.16 3.27 -1.67
H 0.61 0.97 -1.79
C -1.08 2.03 0.96
H 2.05 -2.03 0.73
O -0.31 3.35 -0.83
C -0.13 -0.22 -0.17

## NC(=O)CC[C@@H](Cl)CCO, C6H12ClNO2

Rotational constants (GHz): 1.207, 0.860, 0.572

22
C6H12ClNO2
H -1.28 -0.37 1.77
H -1.83 -2.05 0.09
H 0.22 -0.93 1.04
N -1.23 -1.80 -2.56
Cl -1.81 2.09 0.66
H 0.54 1.60 2.38
H 0.91 2.69 1.04
H 2.08 -0.09 1.51
C -1.46 -1.08 -0.25
O 0.62 -1.14 -1.47
H 1.94 0.15 -0.71
O 2.46 0.84 -0.29
C -0.34 1.06 0.49
H -2.22 -1.93 -2.56
H -0.70 -1.98 -3.39
C 2.11 0.91 1.07
H 2.91 1.45 1.58
C -0.59 -1.33 -1.46
H -0.08 1.13 -0.56
C -0.70 -0.37 0.85
H -2.34 -0.49 -0.55
C 0.79 1.64 1.31